# Geometry, computed (isolated molecules, Å, at the energy minimum)

21
C8H11BrO
H -0.99 1.11 -3.07
H 0.73 1.19 -1.47
H -2.61 2.44 -0.79
H -0.74 -0.23 1.74
C 0.90 0.09 0.37
C -0.02 -2.21 1.11
O -0.97 1.38 -0.31
H -0.97 -2.66 1.32
H -0.31 -0.26 -1.36
C 0.81 -1.70 2.26
H 0.52 -2.62 0.27
H 1.88 -1.82 2.18
C 0.14 -0.72 1.35
C -1.82 1.86 -1.24
C 0.11 0.58 -0.80
H 2.80 -0.02 1.28
C -1.74 1.68 -2.56
Br -3.04 2.44 -3.68
C 2.21 0.34 0.45
H 0.41 -1.81 3.26
H 2.71 0.93 -0.30
SMILES: C=C(CO/C=C/Br)C1CC1

21
C8H11BrO
H 0.03 2.72 -0.86
C -0.89 2.28 -0.52
C -0.17 -1.54 -0.89
H -1.77 2.90 -0.68
O -0.24 -1.79 0.52
C -0.02 -0.08 -1.20
H -2.08 0.45 -0.79
C 1.01 0.35 -1.93
H 1.12 1.38 -2.21
H -1.12 -1.92 -1.28
H 1.83 -1.59 0.57
C -0.84 1.44 0.72
C 1.00 -1.41 2.48
H 1.76 -0.35 -2.29
C -1.07 0.80 -0.63
Br -0.52 -1.36 3.58
H 1.94 -1.31 2.99
H -1.67 1.47 1.41
H 0.64 -2.12 -1.33
C 0.92 -1.59 1.17
H 0.12 1.28 1.18
SMILES: C=C(CO/C=C\Br)C1CC1

28
C8H14F2N2O2
H 2.42 -1.80 -0.32
O -2.56 1.27 -1.79
C -1.44 1.35 0.85
H 1.93 -0.30 -1.11
O -1.29 -0.01 1.32
F 1.66 -0.14 3.87
H 1.02 -1.79 -1.40
H -2.21 -1.02 -0.90
H 0.04 -1.03 3.11
H 0.21 2.09 -2.91
N -1.26 -1.34 -0.71
C 1.56 -1.22 -0.65
F 1.70 -2.12 2.95
H -1.00 2.06 1.55
C -0.58 -0.41 0.12
C 1.37 -0.26 1.56
H -1.31 -2.23 -0.23
C -1.35 1.23 -1.73
H -1.10 1.32 -3.85
H 0.35 1.53 -0.44
H 1.09 0.79 1.63
C -0.64 1.07 -0.41
H 2.45 -0.31 1.40
N 0.69 -0.97 0.49
H 0.11 0.34 -3.00
H -2.48 1.59 0.66
C 1.10 -0.91 2.90
C -0.48 1.25 -2.96
SMILES: CC(=O)[C@H]1CO[C@]1(N)N(C)CC(F)F